Calculated conformers (isolated molecules, atoms numbered as in the SMILES, hydrogens last, from a machine-learned potential, ±0.1 kcal/mol)

CC(C)(C)[C@H]1CO[C@H](Oc2nn[nH]n2)C1

conformer	shape	ΔE (kcal/mol)
1	C1-C2-C5-C6 176°; O7-C8-O9-C10 71°; C8-O9-C10-N11 19°	0.00
2	C1-C2-C5-C6 59°; O7-C8-O9-C10 69°; C8-O9-C10-N11 -165°	0.07
3	C1-C2-C5-C6 63°; O7-C8-O9-C10 67°; C8-O9-C10-N11 31°	0.09
4	C1-C2-C5-C6 56°; O7-C8-O9-C10 164°; C8-O9-C10-N11 1°	0.55
5	C1-C2-C5-C6 -65°; O7-C8-O9-C10 162°; C8-O9-C10-N11 -179°	0.97

CC(C)(C)[C@H]1CO[C@]2(S[C@@H]3CCNCO3)NCC[C@@H]12

conformer	shape	ΔE (kcal/mol)
1	C1-C2-C5-C6 57°; O7-C8-S9-C10 -55°; C8-S9-C10-C11 -145°; S9 on C10 equatorial	0.00
2	C1-C2-C5-C6 -65°; O7-C8-S9-C10 -61°; C8-S9-C10-C11 -146°; S9 on C10 equatorial	0.03
3	C1-C2-C5-C6 57°; O7-C8-S9-C10 -68°; C8-S9-C10-C11 -109°; S9 on C10 equatorial	0.40